Computed forces (±0.009 eV/Å), one bond to hydrogen stretched or pressed. Atoms in the order of the SMILES, hydrogens last

molecule	bond	relaxed length (Å)	length (Å)	force on H, away from its neighbour (eV/Å)	energy above the relaxed shape (eV)
C=C(C)[C@@H]1CC[C@H]1[C@H]1CO1	C3–H13	1.092	1.201	-2.608	0.159
C=C(C)[C@@H](Cl)CCc1ccc([N+](=O)[O-])cc1	C1–H18	1.081	0.952	6.711	0.385
COc1cccc(/C=C/C(C)(C)C)c1	C13–H31	1.091	1.005	3.644	0.145